Calculated conformers (gas phase, atoms numbered as in the SMILES, hydrogens last, machine-learned potential, ±0.4 kJ/mol)

CS(=O)(=O)C/C=C\C(=O)CC#N:

conformer	shape	energy above the lowest (kJ/mol)
1	C1-S2-C5-C6 -70°; S2-C5-C6-C7 107°; C6-C7-C8-O9 -15°; C7-C8-C10-C11 47°	0.00
2	C1-S2-C5-C6 -69°; S2-C5-C6-C7 108°; C6-C7-C8-O9 -18°; C7-C8-C10-C11 -42°	0.26
3	C1-S2-C5-C6 -176°; S2-C5-C6-C7 82°; C6-C7-C8-O9 44°; C7-C8-C10-C11 -46°	0.93
4	C1-S2-C5-C6 58°; S2-C5-C6-C7 75°; C6-C7-C8-O9 51°; C7-C8-C10-C11 -1°	4.49

CS(=O)(=O)C/C=C/C(=O)CCl:

conformer	shape	energy above the lowest (kJ/mol)
1	C1-S2-C5-C6 -60°; S2-C5-C6-C7 124°; C6-C7-C8-O9 -171°; C7-C8-C10-Cl11 67°	0.00
2	C1-S2-C5-C6 64°; S2-C5-C6-C7 -117°; C6-C7-C8-O9 6°; C7-C8-C10-Cl11 49°	0.85
3	C1-S2-C5-C6 68°; S2-C5-C6-C7 -115°; C6-C7-C8-O9 -174°; C7-C8-C10-Cl11 69°	1.29
4	C1-S2-C5-C6 -62°; S2-C5-C6-C7 125°; C6-C7-C8-O9 8°; C7-C8-C10-Cl11 50°	2.48
5	C1-S2-C5-C6 58°; S2-C5-C6-C7 91°; C6-C7-C8-O9 2°; C7-C8-C10-Cl11 54°	3.11

CS(=O)(=O)C/C=C\C(=O)CCl:

conformer	shape	energy above the lowest (kJ/mol)
1	C1-S2-C5-C6 -69°; S2-C5-C6-C7 105°; C6-C7-C8-O9 -12°; C7-C8-C10-Cl11 61°	0.00
2	C1-S2-C5-C6 69°; S2-C5-C6-C7 -109°; C6-C7-C8-O9 19°; C7-C8-C10-Cl11 52°	0.06
3	C1-S2-C5-C6 -69°; S2-C5-C6-C7 104°; C6-C7-C8-O9 -8°; C7-C8-C10-Cl11 63°	0.07
4	C1-S2-C5-C6 -174°; S2-C5-C6-C7 82°; C6-C7-C8-O9 43°; C7-C8-C10-Cl11 -58°	5.12

CS(=O)(=O)C/C=C/C(=O)CF:

conformer	shape	energy above the lowest (kJ/mol)
1	C1-S2-C5-C6 -64°; S2-C5-C6-C7 122°; C6-C7-C8-O9 4°; C7-C8-C10-F11 0°	0.00
2	C1-S2-C5-C6 -57°; S2-C5-C6-C7 -91°; C6-C7-C8-O9 -5°; C7-C8-C10-F11 -9°	2.77
3	C1-S2-C5-C6 -60°; S2-C5-C6-C7 126°; C6-C7-C8-O9 -165°; C7-C8-C10-F11 42°	3.78
4	C1-S2-C5-C6 -177°; S2-C5-C6-C7 -112°; C6-C7-C8-O9 3°; C7-C8-C10-F11 -7°	5.26
5	C1-S2-C5-C6 67°; S2-C5-C6-C7 -118°; C6-C7-C8-O9 180°; C7-C8-C10-F11 -180°	6.54

CS(=O)(=O)C/C=C\C(=O)CF:

conformer	shape	energy above the lowest (kJ/mol)
1	C1-S2-C5-C6 -69°; S2-C5-C6-C7 108°; C6-C7-C8-O9 -19°; C7-C8-C10-F11 -3°	0.00
2	C1-S2-C5-C6 -70°; S2-C5-C6-C7 107°; C6-C7-C8-O9 -18°; C7-C8-C10-F11 179°	5.81
3	C1-S2-C5-C6 175°; S2-C5-C6-C7 -83°; C6-C7-C8-O9 -40°; C7-C8-C10-F11 17°	7.01
4	C1-S2-C5-C6 178°; S2-C5-C6-C7 122°; C6-C7-C8-O9 14°; C7-C8-C10-F11 -6°	9.00

CS(=O)(=O)C/C=C\C(=O)CO:

conformer	shape	energy above the lowest (kJ/mol)
1	C1-S2-C5-C6 -71°; S2-C5-C6-C7 107°; C6-C7-C8-O9 -15°; C7-C8-C10-O11 -180°; C8-C10-O11-H21 0°; hydrogen bond O11-H···O9 2.03 Å	0.00
2	C1-S2-C5-C6 -175°; S2-C5-C6-C7 82°; C6-C7-C8-O9 50°; C7-C8-C10-O11 27°; C8-C10-O11-H21 60°; hydrogen bond O11-H···O4 2.06 Å	7.53
3	C1-S2-C5-C6 -180°; S2-C5-C6-C7 107°; C6-C7-C8-O9 15°; C7-C8-C10-O11 -178°; C8-C10-O11-H21 -2°; hydrogen bond O11-H···O9 2.02 Å	8.07
4	C1-S2-C5-C6 -179°; S2-C5-C6-C7 -124°; C6-C7-C8-O9 -12°; C7-C8-C10-O11 180°; C8-C10-O11-H21 1°; hydrogen bond O11-H···O9 2.02 Å	8.12
5	C1-S2-C5-C6 -177°; S2-C5-C6-C7 -151°; C6-C7-C8-O9 -9°; C7-C8-C10-O11 180°; C8-C10-O11-H21 0°; hydrogen bond O11-H···O9 2.02 Å	8.65